Conformers (calculated, isolated molecules, atoms numbered as in the SMILES, hydrogens last, from a machine-learned potential, ±0.1 kcal/mol)

**O=C(C[C@@H]1CCS[C@@H](Cl)C1)c1nc2ncccc2[nH]1**

conformer  shape                                                                                          energy above the lowest (kcal/mol)
1          O1-C2-C3-C4 100°; C2-C3-C4-C5 -64°; O1-C2-C11-N12 179°; C3 on C4 equatorial; Cl9 on C8 axial   0.00
2          O1-C2-C3-C4 10°; C2-C3-C4-C5 -167°; O1-C2-C11-N12 -179°; C3 on C4 equatorial; Cl9 on C8 axial  0.01
3          O1-C2-C3-C4 81°; C2-C3-C4-C5 61°; O1-C2-C11-N12 179°; C3 on C4 equatorial; Cl9 on C8 axial     0.10
4          O1-C2-C3-C4 4°; C2-C3-C4-C5 63°; O1-C2-C11-N12 180°; C3 on C4 equatorial; Cl9 on C8 axial      0.81
5          O1-C2-C3-C4 100°; C2-C3-C4-C5 -61°; O1-C2-C11-N12 178°; C3 on C4 axial; Cl9 on C8 equatorial   2.70

**O=C(C[C@@H]1CCS[C@H](Cl)C1)c1nc2ncccc2[nH]1**

conformer  shape                                                                                    energy above the lowest (kcal/mol)
1          O1-C2-C3-C4 17°; C2-C3-C4-C5 -177°; O1-C2-C11-N12 178°; C3 on C4 axial; Cl9 on C8 axial  0.00
2          O1-C2-C3-C4 99°; C2-C3-C4-C5 -71°; O1-C2-C11-N12 180°; C3 on C4 axial; Cl9 on C8 axial   0.18
3          O1-C2-C3-C4 -2°; C2-C3-C4-C5 -74°; O1-C2-C11-N12 -179°; C3 on C4 axial; Cl9 on C8 axial  0.56
4          O1-C2-C3-C4 7°; C2-C3-C4-C5 -167°; O1-C2-C11-N12 -180°                                   2.38
5          O1-C2-C3-C4 103°; C2-C3-C4-C5 -57°; O1-C2-C11-N12 178°                                   2.61

**O=C(C[C@@H]1CCSC1)[C@@]12CC[C@H]1CCS2**

conformer  shape                                                    energy above the lowest (kcal/mol)
1          O1-C2-C3-C4 31°; C2-C3-C4-C5 -179°; O1-C2-C9-C10 -98°    0.00
2          O1-C2-C3-C4 -35°; C2-C3-C4-C5 -69°; O1-C2-C9-C10 -106°   0.06
3          O1-C2-C3-C4 -35°; C2-C3-C4-C5 -68°; O1-C2-C9-C10 -102°   0.47
4          O1-C2-C3-C4 31°; C2-C3-C4-C5 -176°; O1-C2-C9-C10 -96°    0.77
5          O1-C2-C3-C4 -56°; C2-C3-C4-C5 -166°; O1-C2-C9-C10 -100°  1.22

**O=C(C[C@@H]1CCSC1)[C@]12CC[C@H]1CCS2**

conformer  shape                                                  energy above the lowest (kcal/mol)
1          O1-C2-C3-C4 34°; C2-C3-C4-C5 -179°; O1-C2-C9-C10 -10°  0.00
2          O1-C2-C3-C4 13°; C2-C3-C4-C5 -169°; O1-C2-C9-C10 118°  0.82
3          O1-C2-C3-C4 34°; C2-C3-C4-C5 -179°; O1-C2-C9-C10 -5°   0.89
4          O1-C2-C3-C4 13°; C2-C3-C4-C5 -175°; O1-C2-C9-C10 115°  0.91
5          O1-C2-C3-C4 23°; C2-C3-C4-C5 -176°; O1-C2-C9-C10 -9°   1.08